# Electron affinities of radicals (calculated, gas phase, 298.15 K, ±2 kJ/mol)

radical	anion	electron affinity (kJ/mol)
C=Cc1cccc(C[O])n1	C=Cc1cccc(C[O-])n1	214